Tautomers, calculated (gas phase, 298.15 K, from a machine-learned potential, ±3 kJ/mol):

tautomer A: tautomer B, ΔH (A to B) (kJ/mol), ΔG (A to B) (kJ/mol), B at equilibrium (%)
CC(=O)COC(=O)c1cccc(C)c1: C=C(O)COC(=O)c1cccc(C)c1, 39, 42, <1
CC(=O)COC(=O)c1cccc(C)c1: CC(O)=COC(=O)c1cccc(C)c1, 37, 36, <1